Calculated enthalpies of homolysis (gas phase, 298.15 K, ±0.5 kcal/mol):

**COC(=O)C1CCC(=O)C(SC)C1**

| bond | radicals formed | enthalpy of homolysis (kcal/mol) |
| --- | --- | --- |
| C-S | COC(=O)C1C[CH]C(=O)CC1 + C[S] | 65.4 |
| C-S | COC(=O)C1CCC(=O)C([S])C1 + [CH3] | 75.4 |
| C-H | COC(=O)C1CCC(=O)[C](SC)C1 + [H] | 83.7 |
| C-O | [CH3] + CSC1CC(C([O])=O)CCC1=O | 88.3 |
| C-H | COC(=O)C1C[CH]C(=O)C(SC)C1 + [H] | 91.4 |
| C-H | COC(=O)[C]1CCC(=O)C(SC)C1 + [H] | 91.6 |
| C-C | CO[C]=O + CSC1C[CH]CCC1=O | 92.7 |
| C-H | [CH2]SC1CC(C(=O)OC)CCC1=O + [H] | 94.5 |
| C-H | COC(=O)C1[CH]C(SC)C(=O)CC1 + [H] | 98.0 |
| C-H | COC(=O)C1[CH]CC(=O)C(SC)C1 + [H] | 99.3 |
| C-O | C[O] + CSC1CC([C]=O)CCC1=O | 100.6 |
| C-H | [CH2]OC(=O)C1CCC(=O)C(SC)C1 + [H] | 101.3 |

**COC(=O)C1COC(C(=O)O)C1**

| bond | radicals formed | enthalpy of homolysis (kcal/mol) |
| --- | --- | --- |
| C-H | COC(=O)C1CO[C](C(=O)O)C1 + [H] | 85.4 |
| C-C | COC(=O)C1C[CH]OC1 + O=[C]O | 87.2 |
| C-O | [CH3] + [O]C(=O)C1COC(C(=O)O)C1 | 89.5 |
| C-C | CO[C]=O + O=C(O)C1C[CH]CO1 | 91.9 |
| C-H | COC(=O)[C]1COC(C(=O)O)C1 + [H] | 92.1 |
| C-H | COC(=O)C1[CH]OC(C(=O)O)C1 + [H] | 96.3 |
| C-H | COC(=O)C1[CH]C(C(=O)O)OC1 + [H] | 98.9 |
| C-H | [CH2]OC(=O)C1COC(C(=O)O)C1 + [H] | 100.3 |
| C-O | C[O] + O=[C]C1COC(C(=O)O)C1 | 101.9 |
| C-O | COC(=O)C1COC([C]=O)C1 + [OH] | 109.3 |
| O-H | COC(=O)C1COC(C([O])=O)C1 + [H] | 111.0 |

**C=CCC=CC(=O)OCC(=O)OC**

| bond | radicals formed | enthalpy of homolysis (kcal/mol) |
| --- | --- | --- |
| C-H | C=C[CH]C=CC(=O)OCC(=O)OC + [H] | 76.5 |
| C-O | C=CCC=CC([O])=O + [CH2]C(=O)OC | 82.8 |
| C-C | [CH]=C + [CH2]C=CC(=O)OCC(=O)OC | 83.8 |
| C-C | [CH2]C=C + [CH]=CC(=O)OCC(=O)OC | 88.4 |
| C-O | C=CCC=CC(=O)OCC([O])=O + [CH3] | 89.2 |
| C-C | [CH2]OC(=O)C=CCC=C + CO[C]=O | 90.1 |
| C-H | C=CCC=CC(=O)O[CH]C(=O)OC + [H] | 96.0 |
| C-H | [CH2]OC(=O)COC(=O)C=CCC=C + [H] | 99.9 |
| C-O | C=CCC=CC(=O)OC[C]=O + C[O] | 100.3 |
| C-O | C=CCC=C[C]=O + COC(=O)C[O] | 100.9 |
| C-C | [CH]=CCC=C + COC(=O)CO[C]=O | 107.8 |
| C-H | C=[C]CC=CC(=O)OCC(=O)OC + [H] | 108.2 |
| C-H | C=CC[C]=CC(=O)OCC(=O)OC + [H] | 108.9 |
| C-H | [CH]=CCC=CC(=O)OCC(=O)OC + [H] | 111.3 |
| C-H | C=CCC=[C]C(=O)OCC(=O)OC + [H] | 112.6 |

**CC(=O)Oc1nc(C(C)C)co1**

| bond | radicals formed | enthalpy of homolysis (kcal/mol) |
| --- | --- | --- |
| C-O | C[C]=O + CC(C)c1coc([O])n1 | 61.0 |
| C-C | C[CH]c1coc(OC(C)=O)n1 + [CH3] | 78.2 |
| C-H | C[C](C)c1coc(OC(C)=O)n1 + [H] | 86.3 |
| C-C | [CH3] + CC(C)c1coc(O[C]=O)n1 | 95.1 |
| C-H | [CH2]C(=O)Oc1nc(C(C)C)co1 + [H] | 98.7 |
| C-H | [CH2]C(C)c1coc(OC(C)=O)n1 + [H] | 102.5 |
| C-O | CC([O])=O + CC(C)c1co[c]n1 | 105.7 |
| C-C | CC(=O)Oc1n[c]co1 + C[CH]C | 110.4 |
| C-H | CC(=O)Oc1nc(C(C)C)[c]o1 + [H] | 121.5 |

**C=CC(SC=CCOC)C(C)C**

| bond | radicals formed | enthalpy of homolysis (kcal/mol) |
| --- | --- | --- |
| C-S | C=C[CH]C(C)C + COCC=C[S] | 53.2 |
| C-O | [CH2]C=CSC(C=C)C(C)C + C[O] | 67.6 |
| C-C | C=C[CH]SC=CCOC + C[CH]C | 70.4 |
| C-H | C=CC(SC=C[CH]OC)C(C)C + [H] | 79.4 |
| C-H | C=C[C](SC=CCOC)C(C)C + [H] | 82.9 |
| C-O | C=CC(SC=CC[O])C(C)C + [CH3] | 83.5 |
| C-S | C=CC([S])C(C)C + [CH]=CCOC | 86.7 |
| C-C | C=CC([CH]C)SC=CCOC + [CH3] | 87.4 |
| C-C | [CH]=C + COCC=CS[CH]C(C)C | 94.6 |
| C-H | [CH2]OCC=CSC(C=C)C(C)C + [H] | 96.0 |
| C-H | C=CC(SC=CCOC)[C](C)C + [H] | 96.5 |
| C-C | [CH]=CSC(C=C)C(C)C + [CH2]OC | 97.5 |
| C-H | [CH2]C(C)C(C=C)SC=CCOC + [H] | 102.1 |
| C-H | C=CC(S[C]=CCOC)C(C)C + [H] | 103.3 |
| C-H | C=CC(SC=[C]COC)C(C)C + [H] | 109.0 |
| C-H | C=[C]C(SC=CCOC)C(C)C + [H] | 109.1 |
| C-H | [CH]=CC(SC=CCOC)C(C)C + [H] | 111.4 |